# Deprotonation enthalpy by substituent (calculated, gas phase, 298.15 K, from a machine-learned potential, ±2 kJ/mol)

substituent: molecule, product, deprotonation enthalpy (kJ/mol)
carboxy: O=C(O)CP(=O)(O)O, O=C(O)[CH-]P(=O)(O)O, 1403
methylsulfonyl: CS(=O)(=O)CP(=O)(O)O, CS(=O)(=O)[CH-]P(=O)(O)O, 1416
methoxycarbonyl: COC(=O)CP(=O)(O)O, COC(=O)[CH-]P(=O)(O)O, 1418
cyano: N#CCP(=O)(O)O, N#C[CH-]P(=O)(O)O, 1425
methylsulfinyl: CS(=O)CP(=O)(O)O, CS(=O)[CH-]P(=O)(O)O, 1449